Snake of single atoms of C and O, C8O4, calculated

Start (Å):
O (-0.07, -0.04, 0.05); C (0.77, 1.19, -0.04); C (1.84, 1.67, 0.11); C (2.87, 0.96, -0.02); C (3.69, -0.20, -0.05); C (4.37, -1.30, 0.08); O (5.66, -1.82, -0.04); O (6.66, -0.76, 0.09); O (7.29, 0.42, 0.00); C (8.12, 1.55, 0.06); C (9.43, 1.62, -0.00); C (10.25, 0.70, -0.02)

Relaxed: C5O3 and C3O
Energy released: 15.0 eV, ±2%

Heated to 2200 K, 1.5 ps at each temperature: 2 C3O and 2 CO

* * *

Table of single atoms of Cl and Na, Na18Cl4

Start (Å):
Na (-5.86, -4.01, -0.05); Na (-3.15, -3.94, 0.02); Na (-0.27, -4.00, 0.01); Na (2.59, -3.86, -0.12); Na (5.28, -3.93, -0.08); Na (5.94, -1.62, 0.04); Na (6.01, 1.18, 0.10); Na (5.94, 3.95, 0.05); Na (3.07, 4.04, -0.09); Na (0.26, 3.98, 0.17); Na (-2.52, 3.92, -0.02); Na (-5.35, 3.93, -0.01); Na (-5.99, 1.64, -0.01); Na (-5.98, -1.13, 0.02); Cl (-5.83, -3.97, -3.00); Cl (-5.85, -3.94, -5.88); Na (-6.05, 3.95, -2.96); Na (-5.91, 3.85, -5.83); Cl (5.92, -3.93, -3.06); Cl (5.94, -3.90, -5.93); Na (5.89, 4.02, -2.95); Na (5.92, 3.88, -5.88)

Relaxed: Na18Cl4
Energy released: 454 kcal/mol, ±2%

Heated to 2200 K, 1.5 ps at each temperature: Na10Cl2, Na7Cl and NaCl